**Calculated electron affinities of radicals (isolated molecules, 298.15 K, ±3 kJ/mol)**

radical: anion; electron affinity (kJ/mol)
[O]Nc1c[nH]nc1C(=O)OCS(=O)(=O)c1ccccc1CC(O)O: O=C(OCS(=O)(=O)c1ccccc1CC(O)O)c1n[nH]cc1N[O-]; 166
[O]Nc1ccc(OC(=O)c2nnon2)nc1: O=C(Oc1ccc(N[O-])cn1)c1nnon1; 167
O=C(Oc1c(C[N]c2ccco2)c[nH]c1Cl)c1cccnn1: O=C(Oc1c(C[N-]c2ccco2)c[nH]c1Cl)c1cccnn1; 169
[O]N=Cc1c[nH]c2cccc(OC(=O)c3cocn3)c12: O=C(Oc1cccc2[nH]cc(C=N[O-])c12)c1cocn1; 180
O=C(Oc1ccc([N]O)cn1)c1nnon1: O=C(Oc1ccc([N-]O)cn1)c1nnon1; 195
O=C(OCS(=O)(=O)c1ccccc1CC(O)O)c1n[nH]cc1[N]O: O=C(OCS(=O)(=O)c1ccccc1CC(O)O)c1n[nH]cc1[N-]O; 200
O=C(Oc1cccc2cc[nH]c12)C1([N]O)Cc2ncnnc2C1: O=C(Oc1cccc2cc[nH]c12)C1([N-]O)Cc2ncnnc2C1; 208
[O]C(O)Cc1ccccc1S(=O)(=O)COC(=O)c1n[nH]cc1NO: O=C(OCS(=O)(=O)c1ccccc1CC([O-])O)c1n[nH]cc1NO; 245
O=C(O[CH]S(=O)(=O)c1ccccc1CC(O)O)c1n[nH]cc1NO: O=C(O[CH-]S(=O)(=O)c1ccccc1CC(O)O)c1n[nH]cc1NO; 260
O=C(Oc1cccc2c1C(C=NO)=C[N]2)c1cocn1: O=C(Oc1cccc2[n-]cc(C=NO)c12)c1cocn1; 275
O=C(OC1=C(Cl)[N]C=C1CNc1ccco1)c1cccnn1: O=C(Oc1c(CNc2ccco2)c[n-]c1Cl)c1cccnn1; 280
O=C(Oc1cccc2c1[N]C=C2)C1(NO)Cc2ncnnc2C1: O=C(Oc1cccc2cc[n-]c12)C1(NO)Cc2ncnnc2C1; 293
O=C(OCS(=O)(=O)c1ccccc1CC(O)O)C1=N[N]C=C1NO: O=C(OCS(=O)(=O)c1ccccc1CC(O)O)c1n[n-]cc1NO; 364
O=C(Oc1ccc2nnc3c(c2c1)=N[N]N=3)c1ccccn1: O=C(Oc1ccc2nnc3n[n-]nc3c2c1)c1ccccn1; 414
[O]C(=O)c1cc(C(F)F)ccc1OC(=O)c1ccnnc1: O=C(Oc1ccc(C(F)F)cc1C(=O)[O-])c1ccnnc1; 429